Calculated proton affinities (isolated molecules, 298.15 K, from a machine-learned potential, ±2 kJ/mol)

CC(=O)CNCS:

ion formed: atom; proton affinity (kJ/mol)
CC(=O)C[NH2+]CS: N; 919

CC(=O)NCNCC(C)C:

CC(=O)NC[NH2+]CC(C)C: N; 971

CC(=O)NCNCC(F)(F)F:

CC(=O)NC[NH2+]CC(F)(F)F: N; 908
CC(=[OH+])NCNCC(F)(F)F: O; 898

CC(=O)NCNCC=O:

CC(=O)NC[NH2+]CC=O: N; 936
CC(=[OH+])NCNCC=O: O; 932

CC(=O)NCNCCN:

CC(=O)NCNCC[NH3+]: N; 1004
CC(=O)NC[NH2+]CCN: N; 989

CC(=O)NCNCCO:

CC(=O)NC[NH2+]CCO: N; 971
CC(=[OH+])NCNCCO: O; 925